## Enthalpies of isomers, calculated (gas phase, 298.15 K)

### C7H10O2S (±1.9 kJ/mol)

isomer                  ΔH relative to the lowest isomer listed (kJ/mol)
C=C/C=C/C=C/S(C)(=O)=O  98
COC(=O)/C=C\C=C\SC      0

### C17H32N4O3 (±1.4 kJ/mol)

isomer                                              ΔH relative to the lowest isomer listed (kJ/mol)
CC(C)(C)O/N=C\OC[C@@H]1CCCN(C(=O)N[C@H]2CCCNC2)C1   21
CC(C)(C)O/N=C\OC[C@@H]1CCCN(C(=O)N[C@@H]2CCCNC2)C1  20
CC(C)(C)O/N=C/OC[C@@H]1CCCN(C(=O)N[C@H]2CCCNC2)C1   20
CC(C)(C)O/N=C/OC[C@@H]1CCCN(C(=O)N[C@@H]2CCCNC2)C1  0

### C16H27NO5 (±1.3 kJ/mol)

isomer                                              ΔH relative to the lowest isomer listed (kJ/mol)
O=C(COCO[C@@]12CCCC[C@H]1OC2)N[C@H]1CCCC[C@@H]1O    60
O=C(COCO[C@@]12CCCC[C@H]1OC2)N[C@@H]1CCCC[C@@H]1O   58
O=C(COCO[C@@]12CCCC[C@@H]1OC2)N[C@H]1CCCC[C@@H]1O   19
O=C(COCO[C@@]12CCCC[C@@H]1OC2)N[C@@H]1CCCC[C@@H]1O  0

### C14H11N3 (±3 kJ/mol)

isomer                               ΔH relative to the lowest isomer listed (kJ/mol)
N#Cc1ccc([C@@H]2N[C@H]2c2ccncc2)cc1  71
c1ccc2c(/N=N/c3cc[nH]c3)cccc2c1      61
C=CCc1nccc(-c2ccc(C#N)cc2)n1         13
N#Cc1ccc(C(=N)Cc2ccncc2)cc1          0